Conformers of C=C[C@@H](N/C=C\c1ccco1)c1ccc(N)cc1, calculated (gas phase, atoms numbered as in the SMILES, hydrogens last, machine-learned potential, ±0.4 kJ/mol)

conformer  shape                                                                                        energy above the lowest (kJ/mol)
1          C1-C2-C3-N4 -4°; C2-C3-N4-C5 -71°; C3-N4-C5-C6 160°; C5-C6-C7-C8 -179°; C2-C3-C12-C13 146°   0.0
2          C1-C2-C3-N4 -12°; C2-C3-N4-C5 176°; C3-N4-C5-C6 154°; C5-C6-C7-C8 -179°; C2-C3-C12-C13 -65°  0.6
3          C1-C2-C3-N4 -10°; C2-C3-N4-C5 -74°; C3-N4-C5-C6 -158°; C5-C6-C7-C8 179°; C2-C3-C12-C13 128°  1.0
4          C1-C2-C3-N4 -129°; C2-C3-N4-C5 47°; C3-N4-C5-C6 157°; C5-C6-C7-C8 -178°; C2-C3-C12-C13 84°   3.2
5          C1-C2-C3-N4 119°; C2-C3-N4-C5 68°; C3-N4-C5-C6 -153°; C5-C6-C7-C8 179°; C2-C3-C12-C13 17°    4.3